Conformers of C1CC[C@H]2CCC[C@@H]3CCO[C@]23CC1, calculated (isolated molecules, atoms numbered as in the SMILES, hydrogens last, ±0.4 kJ/mol):

conformer,shape,ΔE (kJ/mol)
1,C3 on C4 axial; C9 on C8 equatorial; O11 on C12 axial; C13 on C12 equatorial,0.00
2,C3 on C4 equatorial; C9 on C8 axial; O11 on C12 equatorial; C13 on C12 axial,0.62
3,differs in other angles,14.66